Enthalpies of homolysis, calculated (isolated molecules, 298.15 K, from a machine-learned potential, ±0.5 kcal/mol)

**CC(=O)OC1CCN(S)C(=O)C1**

bond  radicals formed                   enthalpy of homolysis (kcal/mol)
C-C   [CH3] + O=[C]OC1CCN(S)C(=O)C1     94.9
C-O   C[C]=O + [O]C1CCN(S)C(=O)C1       101.7
C-O   CC([O])=O + O=C1C[CH]CCN1S        90.1
N-S   CC(=O)OC1CC[N]C(=O)C1 + [SH]      68.9
C-H   [CH2]C(=O)OC1CCN(S)C(=O)C1 + [H]  98.5
C-H   CC(=O)O[C]1CCN(S)C(=O)C1 + [H]    99.9
C-H   CC(=O)OC1[CH]CN(S)C(=O)C1 + [H]   100.9
C-H   CC(=O)OC1C[CH]N(S)C(=O)C1 + [H]   92.3
S-H   CC(=O)OC1CCN([S])C(=O)C1 + [H]    75.9
C-H   CC(=O)OC1[CH]C(=O)N(S)CC1 + [H]   95.3

**NC(N)C(=O)NCc1ccccc1**

bond  radicals formed                 enthalpy of homolysis (kcal/mol)
C-N   [NH2] + N[CH]C(=O)NCc1ccccc1    78.4
C-C   N[CH]N + O=[C]NCc1ccccc1        83.8
C-N   NC(N)[C]=O + [NH]Cc1ccccc1      100.5
C-N   [NH]C(=O)C(N)N + [CH2]c1ccccc1  87.3
C-C   [CH2]NC(=O)C(N)N + [c]1ccccc1   95.6
N-H   [NH]C(N)C(=O)NCc1ccccc1 + [H]   100.6
C-H   N[C](N)C(=O)NCc1ccccc1 + [H]    82.0
N-H   NC(N)C(=O)[N]Cc1ccccc1 + [H]    110.9
C-H   NC(N)C(=O)N[CH]c1ccccc1 + [H]   81.8
C-H   NC(N)C(=O)NCc1[c]cccc1 + [H]    112.4
C-H   NC(N)C(=O)NCc1c[c]ccc1 + [H]    112.5
C-H   NC(N)C(=O)NCc1cc[c]cc1 + [H]    112.7

**NCc1cc([N+](=O)[O-])no1**

bond  radicals formed                     enthalpy of homolysis (kcal/mol)
C-N   [NH2] + [CH2]c1cc([N+](=O)[O-])no1  73.2
C-C   [CH2]N + O=[N+]([O-])c1c[c]on1      105.6
N-H   [NH]Cc1cc([N+](=O)[O-])no1 + [H]    100.8
C-H   N[CH]c1cc([N+](=O)[O-])no1 + [H]    79.9
C-H   NCc1[c]c([N+](=O)[O-])no1 + [H]     123.6
C-N   NCc1c[c]no1 + O=[N+][O-]            68.8